Computed conformers (gas phase, atoms numbered as in the SMILES, hydrogens last, from a machine-learned potential, ±0.4 kJ/mol)

**N#CC[C@H]1CC[C@@H](O)C1=O**

conformer	shape	energy above the lowest (kJ/mol)
1	C2-C3-C4-C5 -48°; C6-C7-O8-H19 129°; hydrogen bond O8-H···O10 2.21 Å	0.0
2	C2-C3-C4-C5 65°; C6-C7-O8-H19 168°	1.8
3	C2-C3-C4-C5 -54°; C6-C7-O8-H19 164°	4.9
4	C2-C3-C4-C5 170°; C6-C7-O8-H19 157°	9.1
5	C2-C3-C4-C5 173°; C6-C7-O8-H19 132°; hydrogen bond O8-H···O10 2.19 Å	10.0

**CN(C)C[C@H](CC=O)C1CCC1**

conformer	shape	energy above the lowest (kJ/mol)
1	C1-N2-C4-C5 153°; N2-C4-C5-C6 -63°; C4-C5-C6-C7 62°; C5-C6-C7-O8 -138°; C4-C5-C9-C10 -172°	0.0
2	C1-N2-C4-C5 -67°; N2-C4-C5-C6 -47°; C4-C5-C6-C7 -54°; C5-C6-C7-O8 -100°; C4-C5-C9-C10 -171°	3.9
3	C1-N2-C4-C5 171°; N2-C4-C5-C6 -57°; C4-C5-C6-C7 161°; C5-C6-C7-O8 -7°; C4-C5-C9-C10 -57°	7.8
4	C1-N2-C4-C5 156°; N2-C4-C5-C6 -65°; C4-C5-C6-C7 -71°; C5-C6-C7-O8 91°; C4-C5-C9-C10 -71°	8.3
5	C1-N2-C4-C5 -166°; N2-C4-C5-C6 -178°; C4-C5-C6-C7 166°; C5-C6-C7-O8 132°; C4-C5-C9-C10 -177°	9.7